## Computed bond lengths and angles (gas phase, atoms numbered as in the SMILES, hydrogens last)

### BCC1CC1

| bond | length (Å) |
| --- | --- |
| B1-C2 | 1.554 |
| C2-C3 | 1.509 |
| C3-C4 | 1.502 |
| C4-C5 | 1.504 |
| C5-C3 | 1.502 |

| angle | value (degrees) |
| --- | --- |
| B1-C2-C3 | 120.0 |
| C2-C3-C4 | 120.5 |
| C2-C3-C5 | 120.5 |
| C4-C3-C5 | 60.1 |
| C3-C4-C5 | 60.0 |
| C4-C5-C3 | 60.0 |

### BCCO

| bond | length (Å) |
| --- | --- |
| B1-C2 | 1.558 |
| C2-C3 | 1.512 |
| C3-O4 | 1.426 |

| angle | value (degrees) |
| --- | --- |
| B1-C2-C3 | 114.1 |
| C2-C3-O4 | 106.2 |

### BCCOC

| bond | length (Å) |
| --- | --- |
| B1-C2 | 1.557 |
| C2-C3 | 1.512 |
| C3-O4 | 1.414 |
| O4-C5 | 1.408 |

| angle | value (degrees) |
| --- | --- |
| B1-C2-C3 | 114.2 |
| C2-C3-O4 | 107.3 |
| C3-O4-C5 | 111.6 |

### BCCc1ccccc1

| bond | length (Å) |
| --- | --- |
| B1-C2 | 1.554 |
| C2-C3 | 1.533 |
| C3-C4 | 1.505 |
| C4:C5 | 1.396 |
| C5:C6 | 1.390 |
| C6:C7 | 1.391 |
| C7:C8 | 1.390 |
| C8:C9 | 1.391 |
| C9:C4 | 1.395 |

| angle | value (degrees) |
| --- | --- |
| B1-C2-C3 | 117.2 |
| C2-C3-C4 | 111.4 |
| C3-C4-C5 | 120.4 |
| C3-C4-C9 | 121.1 |
| C5-C4-C9 | 118.4 |
| C4-C5-C6 | 120.9 |
| C5-C6-C7 | 120.1 |
| C6-C7-C8 | 119.5 |
| C7-C8-C9 | 120.2 |
| C8-C9-C4 | 120.8 |

### BCN

| bond | length (Å) |
| --- | --- |
| B1-C2 | 1.549 |
| C2-N3 | 1.460 |

| angle | value (degrees) |
| --- | --- |
| B1-C2-N3 | 115.9 |

### BCN(C)C

| bond | length (Å) |
| --- | --- |
| B1-C2 | 1.553 |
| C2-N3 | 1.455 |
| N3-C4 | 1.450 |
| N3-C5 | 1.451 |

| angle | value (degrees) |
| --- | --- |
| B1-C2-N3 | 117.3 |
| C2-N3-C4 | 110.4 |
| C2-N3-C5 | 110.6 |
| C4-N3-C5 | 109.9 |